Acidities, calculated (isolated molecules, 298.15 K, ±2 kJ/mol)

**C#Cc1ccc(S(C)(=O)=O)cc1C(C)=O**

ion formed: atom | deprotonation enthalpy (kJ/mol)
- C#Cc1ccc(S(C)(=O)=O)cc1C([CH2-])=O: C | 1472.4
- [C-]#Cc1ccc(S(C)(=O)=O)cc1C(C)=O: C | 1473.0
- C#Cc1ccc(S([CH2-])(=O)=O)cc1C(C)=O: C | 1488.9

**CS(=O)(=O)c1ncc(C(=O)O)cn1**

- CS(=O)(=O)c1ncc(C(=O)[O-])cn1: O | 1345.2
- [CH2-]S(=O)(=O)c1ncc(C(=O)O)cn1: C | 1505.0

**N#Cc1cc(Cc2ccccc2)[nH]n1**

- N#Cc1cc(Cc2ccccc2)[n-]n1: N | 1394.1

**C#CCC(=O)Nc1cccc(F)c1**

- C#CCC(=O)[N-]c1cccc(F)c1: N | 1433.7
- C#C[CH-]C(=O)Nc1cccc(F)c1: C | 1444.0
- [C-]#CCC(=O)Nc1cccc(F)c1: C | 1506.2